Computed conformers (gas phase, atoms numbered as in the SMILES, hydrogens last, machine-learned potential, ±0.1 kcal/mol):

**COC(=O)[C@]1(C(=O)[C@@H]2C[C@H](C)CC[C@H]([N+](=O)[O-])N2)CCSC1**

| conformer | shape | energy above the lowest (kcal/mol) |
| --- | --- | --- |
| 1 | C1-O2-C3-O4 -1°; O2-C3-C5-C6 -148°; C3-C5-C6-O7 -141°; C5-C6-C8-C9 157°; C13-C14-N15-O16 -89° | 0.00 |
| 2 | C1-O2-C3-O4 -1°; O2-C3-C5-C6 122°; C3-C5-C6-O7 165°; C5-C6-C8-C9 -60°; C13-C14-N15-O16 176°; hydrogen bond N18-H···O7 2.11 Å | 0.60 |
| 3 | C1-O2-C3-O4 5°; O2-C3-C5-C6 -82°; C3-C5-C6-O7 137°; C5-C6-C8-C9 -153°; C13-C14-N15-O16 1° | 0.97 |
| 4 | C1-O2-C3-O4 -1°; O2-C3-C5-C6 32°; C3-C5-C6-O7 -123°; C5-C6-C8-C9 -135°; C13-C14-N15-O16 -77° | 2.11 |
| 5 | C1-O2-C3-O4 1°; O2-C3-C5-C6 122°; C3-C5-C6-O7 -60°; C5-C6-C8-C9 -97°; C13-C14-N15-O16 91° | 3.15 |

**N#CC[C@H](CC=O)CCc1ccccc1**

| conformer | shape | energy above the lowest (kcal/mol) |
| --- | --- | --- |
| 1 | C2-C3-C4-C5 65°; C3-C4-C5-C6 66°; C4-C5-C6-O7 3°; C3-C4-C8-C9 -58°; C4-C8-C9-C10 -58° | 0.00 |
| 2 | C2-C3-C4-C5 -55°; C3-C4-C5-C6 -64°; C4-C5-C6-O7 4°; C3-C4-C8-C9 -176°; C4-C8-C9-C10 57° | 1.16 |
| 3 | C2-C3-C4-C5 -61°; C3-C4-C5-C6 167°; C4-C5-C6-O7 -3°; C3-C4-C8-C9 -93°; C4-C8-C9-C10 60° | 1.17 |
| 4 | C2-C3-C4-C5 -55°; C3-C4-C5-C6 -65°; C4-C5-C6-O7 7°; C3-C4-C8-C9 -168°; C4-C8-C9-C10 -71° | 1.21 |
| 5 | C2-C3-C4-C5 -56°; C3-C4-C5-C6 167°; C4-C5-C6-O7 -4°; C3-C4-C8-C9 -59°; C4-C8-C9-C10 -51° | 1.26 |

**CC(C)(C)/C(=N/c1ccnnc1)c1ccccc1Br**

| conformer | shape | energy above the lowest (kcal/mol) |
| --- | --- | --- |
| 1 | C1-C2-C5-N6 -161°; C5-N6-C7-C8 -95°; C2-C5-C13-C14 88° | 0.00 |
| 2 | C1-C2-C5-N6 136°; C5-N6-C7-C8 -70°; C2-C5-C13-C14 -80° | 0.26 |
| 3 | C1-C2-C5-N6 -37°; C5-N6-C7-C8 84°; C2-C5-C13-C14 86° | 0.45 |